# Reaction energies, computed (isolated molecules, 298.15 K, ±0.5 to 1.1 kcal/mol)

reaction: type; heat of reaction (kcal/mol)
- CP(C)C=C(C1CC1)C(F)(F)F + hydrogen ([H][H]) → CC(C)C(=CP(C)C)C(F)(F)F: opening of the three-membered ring with hydrogen; -34.1
- CP(C)C=C(C1CC1)C(F)(F)F + bromine (BrBr) → CP(C)C(Br)C(Br)(C1CC1)C(F)(F)F: addition of bromine to the C=C bond; -20.1
- CP(C)C=C(C1CC1)C(F)(F)F + chlorine (ClCl) → CP(C)C=C(C1CC1Cl)C(F)(F)F + hydrogen chloride (Cl): chlorination of a saturated carbon; -28.6
- CP(C)C=C(C1CC1)C(F)(F)F + methane (C) → CC(=CP(C)C)C1CC1 + fluoroform (FC(F)F): exchange of groups with methane; 4.9
- CP(C)C=C(C1CC1)C(F)(F)F + hydrogen bromide (Br) → CP(C)C(Br)C(C1CC1)C(F)(F)F: addition of hydrogen bromide to the C=C bond; -15.8
- CP(C)C=C(C1CC1)C(F)(F)F + water (O) → CP(C)C(O)C(C1CC1)C(F)(F)F: addition of water to the C=C bond; -7.6
- CP(C)C=C(C1CC1)C(F)(F)F + hydrogen chloride (Cl) → CP(C)C(Cl)C(C1CC1)C(F)(F)F: addition of hydrogen chloride to the C=C bond; -13.4
- CP(C)C=C(C1CC1)C(F)(F)F + hydrogen ([H][H]) → CCCC(=CP(C)C)C(F)(F)F: opening of the three-membered ring with hydrogen; -36.9
- CC(C)(O)CCO + chlorine (ClCl) → CC(C)(O)C(Cl)CO + hydrogen chloride (Cl): chlorination of a saturated carbon; -30.5
- CC(C)(O)CCO + chlorine (ClCl) → CC(C)(O)CC(O)Cl + hydrogen chloride (Cl): chlorination of a saturated carbon; -33.9
- CC(C)(O)CCO + methane (C) → tert-butanol (CC(C)(C)O) + ethanol (CCO): exchange of groups with methane; 3.6
- CC(C)(O)CCO → CC(C)(O)CC=O + hydrogen ([H][H]): loss of hydrogen from the alcohol; 16.4
- CC(C)(O)CCO → CC(C)=CCO + water (O): loss of water; 13.8
- CC(C)(O)CCO → C=C(C)CCO + water (O): loss of water; 13.2
- CC(C)(O)CCO + methane (C) → ethane (CC) + CC(O)CCO: exchange of groups with methane; 6.2
- O=Cc1ccc(C2CC2)cc1C1CC1 + water (O) → OC(O)c1ccc(C2CC2)cc1C1CC1: hydration of the carbonyl group; -3.7
- O=Cc1ccc(C2CC2)cc1C1CC1 + nitric acid (O[N+](=O)[O-]) → O=Cc1cc([N+](=O)[O-])c(C2CC2)cc1C1CC1 + water (O): nitration of the aromatic ring with nitric acid; -26.4
- O=Cc1ccc(C2CC2)cc1C1CC1 + chlorine (ClCl) → O=Cc1ccc(C2(Cl)CC2)cc1C1CC1 + hydrogen chloride (Cl): chlorination of a saturated carbon; -27.6
- O=Cc1ccc(C2CC2)cc1C1CC1 + hydrogen ([H][H]) → CCCc1ccc(C=O)c(C2CC2)c1: opening of the three-membered ring with hydrogen; -35.5
- O=Cc1ccc(C2CC2)cc1C1CC1 + methanol (CO) → COC(O)c1ccc(C2CC2)cc1C1CC1: addition of methanol to the carbonyl group; -7.7
- O=Cc1ccc(C2CC2)cc1C1CC1 + hydrogen peroxide (OO) → O=C(O)c1ccc(C2CC2)cc1C1CC1 + water (O): oxidation of the C(=O)-H group with hydrogen peroxide; -86.2
- O=Cc1ccc(C2CC2)cc1C1CC1 + nitric acid (O[N+](=O)[O-]) → O=Cc1ccc(C2CC2)c([N+](=O)[O-])c1C1CC1 + water (O): nitration of the aromatic ring with nitric acid; -25.9
- O=Cc1ccc(C2CC2)cc1C1CC1 + hydroxylamine (NO) → ON=Cc1ccc(C2CC2)cc1C1CC1 + water (O): oxime formation; -12.7
- NCOC(=O)c1cccc(C=O)c1 + hydrogen cyanide (C#N) → N#CC(O)c1cccc(C(=O)OCN)c1: addition of hydrogen cyanide to the carbonyl group; -7.7
- NCOC(=O)c1cccc(C=O)c1 + nitric acid (O[N+](=O)[O-]) → NCOC(=O)c1cc(C=O)cc([N+](=O)[O-])c1 + water (O): nitration of the aromatic ring with nitric acid; -26.7
- NCOC(=O)c1cccc(C=O)c1 + chlorine (ClCl) → NCOC(=O)c1cc(Cl)cc(C=O)c1 + hydrogen chloride (Cl): chlorination of the aromatic ring; -26.9
- NCOC(=O)c1cccc(C=O)c1 + nitric acid (O[N+](=O)[O-]) → NCOC(=O)c1cc(C=O)ccc1[N+](=O)[O-] + water (O): nitration of the aromatic ring with nitric acid; -21.4
- NCOC(=O)c1cccc(C=O)c1 + methane (C) → formaldehyde (C=O) + Cc1cccc(C(=O)OCN)c1: exchange of groups with methane; 13.5
- NCOC(=O)c1cccc(C=O)c1 + hydrogen peroxide (OO) → NCOC(=O)c1cccc(C(=O)O)c1 + water (O): oxidation of the C(=O)-H group with hydrogen peroxide; -85.8
- NCOC(=O)c1cccc(C=O)c1 + chlorine (ClCl) → NCOC(=O)c1ccc(Cl)c(C=O)c1 + hydrogen chloride (Cl): chlorination of the aromatic ring; -25.8
- NCOC(=O)c1cccc(C=O)c1 + chlorine (ClCl) → NC(Cl)OC(=O)c1cccc(C=O)c1 + hydrogen chloride (Cl): chlorination of a saturated carbon; -28.4
- N#CNNC1CS1 + chlorine (ClCl) → N#CNNC1(Cl)CS1 + hydrogen chloride (Cl): chlorination of a saturated carbon; -25.6
- N#CNNC1CS1 + water (O) → NC(=O)NNC1CS1: addition of water to the C≡N bond; -34.5
- N#CNNC1CS1 + hydrogen peroxide (OO) → N#CNNC1CS1=O + water (O): oxidation of the sulfur atom with hydrogen peroxide; -48.5
- N#CNNC1CS1 + chlorine (ClCl) → N#CNNC1SC1Cl + hydrogen chloride (Cl): chlorination of a saturated carbon; -25.4
- COC(=O)c1cc(S(C)(=O)=O)ccn1 + nitric acid (O[N+](=O)[O-]) → COC(=O)c1cc(S(C)(=O)=O)c([N+](=O)[O-])cn1 + water (O): nitration of the aromatic ring with nitric acid; -20.6
- COC(=O)c1cc(S(C)(=O)=O)ccn1 + chlorine (ClCl) → COC(=O)c1cc(S(=O)(=O)CCl)ccn1 + hydrogen chloride (Cl): chlorination of a saturated carbon; -22.8
- COC(=O)c1cc(S(C)(=O)=O)ccn1 + nitric acid (O[N+](=O)[O-]) → COC(=O)c1nccc(S(C)(=O)=O)c1[N+](=O)[O-] + water (O): nitration of the aromatic ring with nitric acid; -17.7
- COC(=O)c1cc(S(C)(=O)=O)ccn1 + chlorine (ClCl) → COC(=O)c1nccc(S(C)(=O)=O)c1Cl + hydrogen chloride (Cl): chlorination of the aromatic ring; -21.1
- COC(=O)c1cc(S(C)(=O)=O)ccn1 + chlorine (ClCl) → COC(=O)c1cc(S(C)(=O)=O)c(Cl)cn1 + hydrogen chloride (Cl): chlorination of the aromatic ring; -25.0
- COC(=O)c1cc(S(C)(=O)=O)ccn1 + chlorine (ClCl) → CS(=O)(=O)c1ccnc(C(=O)OCCl)c1 + hydrogen chloride (Cl): chlorination of a saturated carbon; -27.7
- COC(=O)c1cc(S(C)(=O)=O)ccn1 + water (O) → methanol (CO) + CS(=O)(=O)c1ccnc(C(=O)O)c1: hydrolysis of the C(=O)-O bond; 2.6
- COc1ccc(CC(O)C2CO2)cc1 + methane (C) → methyloxirane (CC1CO1) + COc1ccc(CCO)cc1: exchange of groups with methane; 6.9
- COc1ccc(CC(O)C2CO2)cc1 + chlorine (ClCl) → COc1ccc(CC(O)C2CO2)cc1Cl + hydrogen chloride (Cl): chlorination of the aromatic ring; -27.5
- COc1ccc(CC(O)C2CO2)cc1 → COc1ccc(C=CC2CO2)cc1 + water (O): loss of water; 9.0
- COc1ccc(CC(O)C2CO2)cc1 → COc1ccc(CC(=O)C2CO2)cc1 + hydrogen ([H][H]): loss of hydrogen from the alcohol; 17.1
- COc1ccc(CC(O)C2CO2)cc1 + chlorine (ClCl) → OC(Cc1ccc(OCCl)cc1)C1CO1 + hydrogen chloride (Cl): chlorination of a saturated carbon; -29.8
- COc1ccc(CC(O)C2CO2)cc1 + water (O) → COc1ccc(CC(O)C(O)CO)cc1: opening of the epoxide with water; -22.9
- COc1ccc(CC(O)C2CO2)cc1 + methane (C) → CC(O)C1CO1 + COc1ccc(C)cc1: exchange of groups with methane; 3.3
- COc1ccc(CC(O)C2CO2)cc1 + nitric acid (O[N+](=O)[O-]) → COc1ccc(CC(O)C2CO2)cc1[N+](=O)[O-] + water (O): nitration of the aromatic ring with nitric acid; -24.7
- CC(C)(CB(O)O)c1ncnc2snnc12 + chlorine (ClCl) → CC(C)(CB(O)O)c1nc(Cl)nc2snnc12 + hydrogen chloride (Cl): chlorination of the aromatic ring; -32.2
- CC(C)(CB(O)O)c1ncnc2snnc12 + chlorine (ClCl) → CC(CCl)(CB(O)O)c1ncnc2snnc12 + hydrogen chloride (Cl): chlorination of a saturated carbon; -30.6
- CC(C)(CB(O)O)c1ncnc2snnc12 + nitric acid (O[N+](=O)[O-]) → CC(C)(CB(O)O)c1nc([N+](=O)[O-])nc2snnc12 + water (O): nitration of the aromatic ring with nitric acid; -26.9
- CC(C)(CB(O)O)c1ncnc2snnc12 + methane (C) → CC(C)CB(O)O + Cc1ncnc2snnc12: exchange of groups with methane; 6.4
- CC(C)(CB(O)O)c1ncnc2snnc12 + chlorine (ClCl) → CC(C)(c1ncnc2snnc12)C(Cl)B(O)O + hydrogen chloride (Cl): chlorination of a saturated carbon; -27.9
- CC(C)(CB(O)O)c1ncnc2snnc12 + methane (C) → CB(O)O + CC(C)(C)c1ncnc2snnc12: exchange of groups with methane; -0.9
- C#CCC(Cc1ccc(C)cc1)C(=O)O + chlorine (ClCl) → C#CCC(Cc1ccc(C)cc1Cl)C(=O)O + hydrogen chloride (Cl): chlorination of the aromatic ring; -29.6
- C#CCC(Cc1ccc(C)cc1)C(=O)O + chlorine (ClCl) → C#CC(Cl)C(Cc1ccc(C)cc1)C(=O)O + hydrogen chloride (Cl): chlorination of a saturated carbon; -24.9
- C#CCC(Cc1ccc(C)cc1)C(=O)O + chlorine (ClCl) → C#CCC(Cc1ccc(CCl)cc1)C(=O)O + hydrogen chloride (Cl): chlorination of a saturated carbon; -27.0
- C#CCC(Cc1ccc(C)cc1)C(=O)O → C#CCCCc1ccc(C)cc1 + carbon dioxide (O=C=O): loss of carbon dioxide; -6.0
- C#CCC(Cc1ccc(C)cc1)C(=O)O + methylamine (CN) → C#CCC(Cc1ccc(C)cc1)C(=O)NC + water (O): condensation of the acid with methylamine; -8.2
- C#CCC(Cc1ccc(C)cc1)C(=O)O + nitric acid (O[N+](=O)[O-]) → C#CCC(Cc1ccc(C)cc1[N+](=O)[O-])C(=O)O + water (O): nitration of the aromatic ring with nitric acid; -27.9
- C#CCC(Cc1ccc(C)cc1)C(=O)O + methane (C) → C#CCC(C)Cc1ccc(C)cc1 + formic acid (O=CO): exchange of groups with methane; 8.3
- C#CCC(Cc1ccc(C)cc1)C(=O)O + methanol (CO) → C#CCC(Cc1ccc(C)cc1)C(=O)OC + water (O): esterification with methanol; -5.3
- OCCC1C=C(c2ccc(C(F)(F)F)cc2)C1 + hydrogen bromide (Br) → OCCC1CC(c2ccc(C(F)(F)F)cc2)C1Br: addition of hydrogen bromide to the C=C bond; -18.6
- OCCC1C=C(c2ccc(C(F)(F)F)cc2)C1 + hydrogen ([H][H]) → OCCC1CC(c2ccc(C(F)(F)F)cc2)C1: hydrogenation of the C=C bond; -28.0
- OCCC1C=C(c2ccc(C(F)(F)F)cc2)C1 → O=CCC1C=C(c2ccc(C(F)(F)F)cc2)C1 + hydrogen ([H][H]): loss of hydrogen from the alcohol; 16.5
- OCCC1C=C(c2ccc(C(F)(F)F)cc2)C1 + nitric acid (O[N+](=O)[O-]) → O=[N+]([O-])c1cc(C(F)(F)F)ccc1C1=CC(CCO)C1 + water (O): nitration of the aromatic ring with nitric acid; -24.6
- OCCC1C=C(c2ccc(C(F)(F)F)cc2)C1 + chlorine (ClCl) → OCCC1C=C(c2ccc(C(F)(F)F)c(Cl)c2)C1 + hydrogen chloride (Cl): chlorination of the aromatic ring; -26.2
- OCCC1C=C(c2ccc(C(F)(F)F)cc2)C1 → C=CC1C=C(c2ccc(C(F)(F)F)cc2)C1 + water (O): loss of water; 8.3
- OCCC1C=C(c2ccc(C(F)(F)F)cc2)C1 + methane (C) → Cc1ccc(C2=CC(CCO)C2)cc1 + fluoroform (FC(F)F): exchange of groups with methane; 5.7
- OCCC1C=C(c2ccc(C(F)(F)F)cc2)C1 + bromine (BrBr) → OCCC1CC(Br)(c2ccc(C(F)(F)F)cc2)C1Br: addition of bromine to the C=C bond; -29.9
- CSN1CCC(C(C)=O)C1 + hydroxylamine (NO) → CSN1CCC(C(C)=NO)C1 + water (O): oxime formation; -11.3
- CSN1CCC(C(C)=O)C1 + methanol (CO) → COC(C)(O)C1CCN(SC)C1: addition of methanol to the carbonyl group; -8.1
- CSN1CCC(C(C)=O)C1 + chlorine (ClCl) → CSN1CC(Cl)C(C(C)=O)C1 + hydrogen chloride (Cl): chlorination of a saturated carbon; -29.5
- CSN1CCC(C(C)=O)C1 + methane (C) → acetaldehyde (CC=O) + CSN1CCC(C)C1: exchange of groups with methane; 9.3
- CSN1CCC(C(C)=O)C1 + water (O) → CSN1CCC(C(C)(O)O)C1: hydration of the carbonyl group; -7.0
- CSN1CCC(C(C)=O)C1 + hydrogen cyanide (C#N) → CSN1CCC(C(C)(O)C#N)C1: addition of hydrogen cyanide to the carbonyl group; -11.5
- CSN1CCC(C(C)=O)C1 + hydrogen ([H][H]) → CSN1CCC(C(C)O)C1: hydrogenation of the C=O bond; -14.8
- CSN1CCC(C(C)=O)C1 + chlorine (ClCl) → CSN1CC(C(C)=O)CC1Cl + hydrogen chloride (Cl): chlorination of a saturated carbon; -34.4
- O=c1cc(-c2ccc(F)cc2)oc2ccccc12 + chlorine (ClCl) → O=c1cc(-c2ccc(F)cc2)oc2ccc(Cl)cc12 + hydrogen chloride (Cl): chlorination of the aromatic ring; -28.3
- O=c1cc(-c2ccc(F)cc2)oc2ccccc12 + chlorine (ClCl) → O=c1cc(-c2ccc(F)cc2Cl)oc2ccccc12 + hydrogen chloride (Cl): chlorination of the aromatic ring; -25.7
- O=c1cc(-c2ccc(F)cc2)oc2ccccc12 + nitric acid (O[N+](=O)[O-]) → O=c1cc(-c2ccc(F)cc2[N+](=O)[O-])oc2ccccc12 + water (O): nitration of the aromatic ring with nitric acid; -23.8
- O=c1cc(-c2ccc(F)cc2)oc2ccccc12 + nitric acid (O[N+](=O)[O-]) → O=c1c([N+](=O)[O-])c(-c2ccc(F)cc2)oc2ccccc12 + water (O): nitration of the aromatic ring with nitric acid; -20.6